Conformers of CC(C)(C)COC(=O)c1cccc(Cl)c1, calculated (gas phase, atoms numbered as in the SMILES, hydrogens last, from a machine-learned potential, ±0.1 kcal/mol)

| conformer | shape | energy above the lowest (kcal/mol) |
| --- | --- | --- |
| 1 | C1-C2-C5-O6 -61°; C2-C5-O6-C7 180°; C5-O6-C7-O8 0°; O6-C7-C9-C10 -180° | 0.00 |
| 2 | C1-C2-C5-O6 -61°; C2-C5-O6-C7 -180°; C5-O6-C7-O8 0°; O6-C7-C9-C10 0° | 0.16 |
| 3 | C1-C2-C5-O6 -62°; C2-C5-O6-C7 104°; C5-O6-C7-O8 2°; O6-C7-C9-C10 179° | 0.33 |
| 4 | C1-C2-C5-O6 -177°; C2-C5-O6-C7 -107°; C5-O6-C7-O8 -1°; O6-C7-C9-C10 -2° | 0.48 |